# Enthalpies of isomers, computed (isolated molecules, 298.15 K)

## C13H9N5 (±0.3 kcal/mol)

{"isomer": "C(=N/c1cccc2ncncc12)/c1ccncn1", "enthalpy_above_the_lowest_of_these_kcal_per_mol": 5.1}
{"isomer": "C(=N\\c1cccc2ncncc12)/c1ccncn1", "enthalpy_above_the_lowest_of_these_kcal_per_mol": 0.0}

## C7H6F3N3OS (±0.7 kcal/mol)

{"isomer": "NCS[C@]1(C(F)F)Oc2ncc(F)nc21", "enthalpy_above_the_lowest_of_these_kcal_per_mol": 70.4}
{"isomer": "CSc1cc(C(F)(F)F)nc(C(N)=O)n1", "enthalpy_above_the_lowest_of_these_kcal_per_mol": 0.0}

## C17H23NS2 (±0.3 kcal/mol)

{"isomer": "CS[C@]1(NCC#Cc2cccc(C)c2)C[C@H](C)C[C@@H]1S", "enthalpy_above_the_lowest_of_these_kcal_per_mol": 0.5}
{"isomer": "CS[C@]1(NCC#Cc2cccc(C)c2)C[C@H](C)C[C@H]1S", "enthalpy_above_the_lowest_of_these_kcal_per_mol": 0.3}
{"isomer": "CS[C@]1(NCC#Cc2cccc(C)c2)C[C@@H](C)C[C@@H]1S", "enthalpy_above_the_lowest_of_these_kcal_per_mol": 0.1}
{"isomer": "CS[C@]1(NCC#Cc2cccc(C)c2)C[C@@H](C)C[C@H]1S", "enthalpy_above_the_lowest_of_these_kcal_per_mol": 0.0}

## C6H13N3O (±0.2 kcal/mol)

{"isomer": "CC(=O)N/C=N\\CN(C)C", "enthalpy_above_the_lowest_of_these_kcal_per_mol": 0.4}
{"isomer": "CC(=O)N/C=N/CN(C)C", "enthalpy_above_the_lowest_of_these_kcal_per_mol": 0.0}

## C9H17N (±0.2 kcal/mol)

{"isomer": "C[C@H]1C=CCC[C@H]1N(C)C", "enthalpy_above_the_lowest_of_these_kcal_per_mol": 1.3}
{"isomer": "C[C@H]1C=CCC[C@@H]1N(C)C", "enthalpy_above_the_lowest_of_these_kcal_per_mol": 0.0}

## C6H3F2NO (±0.5 kcal/mol)

{"isomer": "C#Cc1cc(C(F)F)no1", "enthalpy_above_the_lowest_of_these_kcal_per_mol": 50.0}
{"isomer": "N#Cc1ccc(C(F)F)o1", "enthalpy_above_the_lowest_of_these_kcal_per_mol": 0.0}